Relaxed molecules, calculated positions (Å). Atoms in the order of the SMILES, hydrogens last

atom,x (Å),y (Å),z (Å)
C1,-1.566,1.444,1.387
Si2,-0.840,1.489,-0.336
C3,-2.107,0.939,-1.588
C4,-0.282,3.227,-0.741
C5,0.695,0.390,-0.383
C6,0.571,-0.917,0.375
O7,-0.597,-1.584,-0.111
C8,1.791,-1.820,0.140
O9,1.766,-2.379,-1.141
C10,1.892,-2.920,1.187
F11,2.058,-2.391,2.407
F12,0.777,-3.675,1.237
F13,2.911,-3.738,0.959
H14,-0.836,1.753,2.136
H15,-1.912,0.442,1.641
H16,-2.421,2.118,1.461
H17,-2.460,-0.067,-1.365
H18,-1.687,0.933,-2.594
H19,-2.964,1.614,-1.590
H20,0.428,3.598,0.000
H21,-1.129,3.914,-0.765
H22,0.203,3.267,-1.717
H23,1.532,0.953,0.039
H24,0.958,0.174,-1.424
H25,0.469,-0.719,1.445
H26,-0.791,-2.325,0.470
H27,2.704,-1.233,0.242
H28,0.833,-2.490,-1.366

Bonds of each atom but hydrogen, with their lengths:
C1: Si2 1.870, H14 1.091, H15 1.090, H16 1.091
Si2: C1 1.870, C3 1.864, C4 1.870, C5 1.888
C3: Si2 1.864, H17 1.089, H18 1.090, H19 1.091
C4: Si2 1.870, H20 1.091, H21 1.091, H22 1.091
C5: Si2 1.888, C6 1.516, H23 1.093, H24 1.095
C6: C5 1.516, O7 1.430, C8 1.536, H25 1.093
O7: C6 1.430, H26 0.961
C8: C6 1.536, O9 1.398, C10 1.522, H27 1.090
O9: C8 1.398, H28 0.966
C10: C8 1.522, F11 1.340, F12 1.347, F13 1.326
F11: C10 1.340
F12: C10 1.347
F13: C10 1.326

C6 [C@@H]: H25, O7, C8 clockwise seen from C5
C8 [C@H]: H27, O9, C10 anticlockwise seen from C6

SMILES: C[Si](C)(C)C[C@@H](O)[C@H](O)C(F)(F)F

---

atom,x (Å),y (Å),z (Å)
C1,-3.692,-1.272,0.294
O2,-2.996,-0.131,0.760
C3,-1.712,0.017,0.343
C4,-1.054,1.160,0.803
C5,0.255,1.400,0.427
C6,0.943,0.516,-0.410
C7,2.378,0.778,-0.771
C8,3.332,0.329,0.325
Cl9,4.982,0.889,-0.022
Cl10,3.321,-1.436,0.505
C11,0.275,-0.615,-0.859
C12,-1.045,-0.874,-0.492
H13,-3.217,-2.193,0.636
H14,-4.691,-1.203,0.710
H15,-3.751,-1.279,-0.796
H16,-1.590,1.845,1.444
H17,0.751,2.295,0.782
H18,2.542,1.847,-0.914
H19,2.655,0.272,-1.694
H20,3.059,0.737,1.292
H21,0.788,-1.318,-1.502
H22,-1.532,-1.764,-0.860

Bonds of each atom but hydrogen, with their lengths:
C1: O2 1.415, H13 1.091, H14 1.084, H15 1.092
O2: C1 1.415, C3 1.358
C3: O2 1.358, C4 1.397, C12 1.391
C4: C3 1.397, C5 1.383, H16 1.080
C5: C4 1.383, C6 1.398, H17 1.083
C6: C5 1.398, C7 1.503, C11 1.388
C7: C6 1.503, C8 1.521, H18 1.091, H19 1.088
C8: C7 1.521, Cl9 1.777, Cl10 1.774, H20 1.084
Cl9: C8 1.777
Cl10: C8 1.774
C11: C6 1.388, C12 1.394, H21 1.082
C12: C3 1.391, C11 1.394, H22 1.079

Aromatic bonds: C3:C4, C3:C12, C4:C5, C5:C6, C6:C11, C11:C12

SMILES: COc1ccc(CC(Cl)Cl)cc1